# Bond strengths, computed (gas phase, 298.15 K, ±2 kJ/mol)

## O=C(O)c1cc(S)cc(Br)n1

{"bond": "C-H", "radicals_formed": "O=C(O)c1[c]c(S)cc(Br)n1 + [H]", "bond_dissociation_enthalpy_kj_per_mol": 488.0}
{"bond": "C-H", "radicals_formed": "O=C(O)c1cc(S)[c]c(Br)n1 + [H]", "bond_dissociation_enthalpy_kj_per_mol": 483.0}
{"bond": "O-H", "radicals_formed": "[O]C(=O)c1cc(S)cc(Br)n1 + [H]", "bond_dissociation_enthalpy_kj_per_mol": 473.8}
{"bond": "C-O", "radicals_formed": "O=[C]c1cc(S)cc(Br)n1 + [OH]", "bond_dissociation_enthalpy_kj_per_mol": 472.7}
{"bond": "C-C", "radicals_formed": "O=[C]O + Sc1c[c]nc(Br)c1", "bond_dissociation_enthalpy_kj_per_mol": 429.6}
{"bond": "C-S", "radicals_formed": "O=C(O)c1c[c]cc(Br)n1 + [SH]", "bond_dissociation_enthalpy_kj_per_mol": 371.3}
{"bond": "S-H", "radicals_formed": "O=C(O)c1cc([S])cc(Br)n1 + [H]", "bond_dissociation_enthalpy_kj_per_mol": 360.6}
{"bond": "C-Br", "radicals_formed": "O=C(O)c1cc(S)c[c]n1 + [Br]", "bond_dissociation_enthalpy_kj_per_mol": 327.7}

## N#CCC=NCCN

{"bond": "C-C", "radicals_formed": "[C]#N + [CH2]C=NCCN", "bond_dissociation_enthalpy_kj_per_mol": 451.8}
{"bond": "N-H", "radicals_formed": "N#CCC=NCC[NH] + [H]", "bond_dissociation_enthalpy_kj_per_mol": 420.6}
{"bond": "C-H", "radicals_formed": "N#CC[C]=NCCN + [H]", "bond_dissociation_enthalpy_kj_per_mol": 415.0}
{"bond": "C-H", "radicals_formed": "N#CCC=NC[CH]N + [H]", "bond_dissociation_enthalpy_kj_per_mol": 388.6}
{"bond": "C-N", "radicals_formed": "[CH2]CN=CCC#N + [NH2]", "bond_dissociation_enthalpy_kj_per_mol": 365.2}
{"bond": "C-H", "radicals_formed": "N#CCC=N[CH]CN + [H]", "bond_dissociation_enthalpy_kj_per_mol": 365.2}
{"bond": "C-H", "radicals_formed": "N#C[CH]C=NCCN + [H]", "bond_dissociation_enthalpy_kj_per_mol": 355.9}
{"bond": "C-C", "radicals_formed": "[CH2]C#N + [CH]=NCCN", "bond_dissociation_enthalpy_kj_per_mol": 344.4}
{"bond": "C-N", "radicals_formed": "[N]=CCC#N + [CH2]CN", "bond_dissociation_enthalpy_kj_per_mol": 330.5}
{"bond": "C-C", "radicals_formed": "[CH2]N=CCC#N + [CH2]N", "bond_dissociation_enthalpy_kj_per_mol": 302.4}